Enthalpies of homolysis (computed, gas phase, 298.15 K, from a machine-learned potential, ±0.6 kcal/mol)

COC(=O)C1CC(c2ccccc2)CCC1=O:

bond,radicals formed,enthalpy of homolysis (kcal/mol)
C-C,CO[C]=O + O=C1[CH]CC(c2ccccc2)CC1,83.5
C-H,COC(=O)C1C[C](c2ccccc2)CCC1=O + [H],88.6
C-O,[CH3] + [O]C(=O)C1CC(c2ccccc2)CCC1=O,88.7
C-H,COC(=O)[C]1CC(c2ccccc2)CCC1=O + [H],91.9
C-H,COC(=O)C1CC(c2ccccc2)C[CH]C1=O + [H],92.1
C-H,COC(=O)C1[CH]C(c2ccccc2)CCC1=O + [H],98.9
C-H,COC(=O)C1CC(c2ccccc2)[CH]CC1=O + [H],99.0
C-H,[CH2]OC(=O)C1CC(c2ccccc2)CCC1=O + [H],99.8
C-O,C[O] + O=[C]C1CC(c2ccccc2)CCC1=O,100.2
C-C,COC(=O)C1C[CH]CCC1=O + [c]1ccccc1,101.9
C-H,COC(=O)C1CC(c2[c]cccc2)CCC1=O + [H],112.1
C-H,COC(=O)C1CC(c2c[c]ccc2)CCC1=O + [H],112.6
C-H,COC(=O)C1CC(c2cc[c]cc2)CCC1=O + [H],113.0

COC(=O)C1CCC(=O)C(Br)C1:

bond,radicals formed,enthalpy of homolysis (kcal/mol)
C-Br,COC(=O)C1C[CH]C(=O)CC1 + [Br],61.7
C-O,[CH3] + [O]C(=O)C1CCC(=O)C(Br)C1,88.6
C-H,COC(=O)C1CCC(=O)[C](Br)C1 + [H],89.7
C-H,COC(=O)[C]1CCC(=O)C(Br)C1 + [H],92.1
C-H,COC(=O)C1C[CH]C(=O)C(Br)C1 + [H],92.2
C-C,CO[C]=O + O=C1CC[CH]CC1Br,92.9
C-H,COC(=O)C1[CH]C(Br)C(=O)CC1 + [H],96.2
C-H,COC(=O)C1[CH]CC(=O)C(Br)C1 + [H],99.5
C-H,[CH2]OC(=O)C1CCC(=O)C(Br)C1 + [H],99.6
C-O,C[O] + O=[C]C1CCC(=O)C(Br)C1,100.9

COC(=O)C1CCC(=O)C(C#N)C1:

bond,radicals formed,enthalpy of homolysis (kcal/mol)
C-H,COC(=O)C1CCC(=O)[C](C#N)C1 + [H],87.7
C-O,[CH3] + N#CC1CC(C([O])=O)CCC1=O,89.1
C-H,COC(=O)C1C[CH]C(=O)C(C#N)C1 + [H],92.1
C-C,CO[C]=O + N#CC1C[CH]CCC1=O,92.7
C-H,COC(=O)[C]1CCC(=O)C(C#N)C1 + [H],92.8
C-H,[CH2]OC(=O)C1CCC(=O)C(C#N)C1 + [H],100.0
C-H,COC(=O)C1[CH]CC(=O)C(C#N)C1 + [H],100.1
C-H,COC(=O)C1[CH]C(C#N)C(=O)CC1 + [H],100.5
C-O,C[O] + N#CC1CC([C]=O)CCC1=O,101.3
C-C,COC(=O)C1C[CH]C(=O)CC1 + [C]#N,109.6

COC(=O)C1CCC(=O)C(C(C)=O)C1:

bond,radicals formed,enthalpy of homolysis (kcal/mol)
C-C,COC(=O)C1C[CH]C(=O)CC1 + C[C]=O,74.5
C-C,COC(=O)C1CCC(=O)C([C]=O)C1 + [CH3],86.8
C-O,[CH3] + CC(=O)C1CC(C([O])=O)CCC1=O,88.0
C-H,COC(=O)C1CCC(=O)[C](C(C)=O)C1 + [H],88.6
C-H,COC(=O)C1C[CH]C(=O)C(C(C)=O)C1 + [H],91.1
C-H,COC(=O)[C]1CCC(=O)C(C(C)=O)C1 + [H],92.3
C-C,CO[C]=O + CC(=O)C1C[CH]CCC1=O,92.9
C-H,[CH2]C(=O)C1CC(C(=O)OC)CCC1=O + [H],96.1
C-H,COC(=O)C1[CH]C(C(C)=O)C(=O)CC1 + [H],99.2
C-H,COC(=O)C1[CH]CC(=O)C(C(C)=O)C1 + [H],99.2
C-H,[CH2]OC(=O)C1CCC(=O)C(C(C)=O)C1 + [H],99.7
C-O,C[O] + CC(=O)C1CC([C]=O)CCC1=O,100.7

COC(=O)C1CCC(=O)C(C(C)C)C1:

bond,radicals formed,enthalpy of homolysis (kcal/mol)
C-C,COC(=O)C1C[CH]C(=O)CC1 + C[CH]C,78.7
C-O,[CH3] + CC(C)C1CC(C([O])=O)CCC1=O,87.6
C-C,C[CH]C1CC(C(=O)OC)CCC1=O + [CH3],87.7
C-H,COC(=O)C1CCC(=O)[C](C(C)C)C1 + [H],88.0
C-H,COC(=O)C1C[CH]C(=O)C(C(C)C)C1 + [H],91.3
C-H,COC(=O)[C]1CCC(=O)C(C(C)C)C1 + [H],91.6
C-C,CO[C]=O + CC(C)C1C[CH]CCC1=O,92.6
C-H,COC(=O)C1CCC(=O)C([C](C)C)C1 + [H],96.7
C-H,COC(=O)C1[CH]C(C(C)C)C(=O)CC1 + [H],99.1
C-H,[CH2]OC(=O)C1CCC(=O)C(C(C)C)C1 + [H],99.5
C-H,COC(=O)C1[CH]CC(=O)C(C(C)C)C1 + [H],99.5
C-O,C[O] + CC(C)C1CC([C]=O)CCC1=O,100.4
C-H,[CH2]C(C)C1CC(C(=O)OC)CCC1=O + [H],101.3

COC(=O)C1CCC(=O)C(C(F)(F)F)C1:

bond,radicals formed,enthalpy of homolysis (kcal/mol)
C-O,[CH3] + [O]C(=O)C1CCC(=O)C(C(F)(F)F)C1,88.7
C-C,COC(=O)C1C[CH]C(=O)CC1 + F[C](F)F,88.8
C-H,COC(=O)C1C[CH]C(=O)C(C(F)(F)F)C1 + [H],92.2
C-H,COC(=O)[C]1CCC(=O)C(C(F)(F)F)C1 + [H],92.5
C-C,CO[C]=O + O=C1CC[CH]CC1C(F)(F)F,92.7
C-H,COC(=O)C1CCC(=O)[C](C(F)(F)F)C1 + [H],94.1
C-H,COC(=O)C1[CH]CC(=O)C(C(F)(F)F)C1 + [H],99.3
C-H,[CH2]OC(=O)C1CCC(=O)C(C(F)(F)F)C1 + [H],99.8
C-H,COC(=O)C1[CH]C(C(F)(F)F)C(=O)CC1 + [H],100.1
C-O,C[O] + O=[C]C1CCC(=O)C(C(F)(F)F)C1,101.1
C-F,COC(=O)C1CCC(=O)C([C](F)F)C1 + [F],126.5